**Enthalpies of isomers, computed (isolated molecules, 298.15 K)**

C7H10O (±0.8 kJ/mol)

| isomer | ΔH relative to the lowest isomer listed (kJ/mol) |
| --- | --- |
| C=C(C)[C@H]1C[C@@H]1C=O | 0 |
| C=C(C)[C@H]1C[C@H]1C=O | 4 |

C14H14FN7O2 (±4 kJ/mol)

| isomer | ΔH relative to the lowest isomer listed (kJ/mol) |
| --- | --- |
| O=C(C[C@H]1N[C@]1(F)/N=N/c1cnccn1)[C@H]1COCc2c[nH]nc21 | 0 |
| C=Cc1cc(F)c(/N=N/c2nnccc2[C@H](N)[N+](=O)[O-])cc1CN | 201 |